## Enthalpies of isomers (calculated, gas phase, 298.15 K)

### C14H24N2OS (±0.8 kcal/mol)

| isomer | ΔH relative to the lowest isomer listed (kcal/mol) |
| --- | --- |
| CC[C@@H]1CCSC[C@]1(C(C)C)[C@@H](O)c1ccn[nH]1 | 30.7 |
| O=C(N[C@@H]1CSC[C@@H]2CCCC[C@H]21)[C@@H]1CCNC1 | 0.0 |

### C5H4F6 (±0.2 kcal/mol)

| isomer | ΔH relative to the lowest isomer listed (kcal/mol) |
| --- | --- |
| FC(F)(F)/C=C\CC(F)(F)F | 2.0 |
| FC(F)(F)/C=C/CC(F)(F)F | 0.0 |

### C7H12O3 (±0.2 kcal/mol)

| isomer | ΔH relative to the lowest isomer listed (kcal/mol) |
| --- | --- |
| CC/C=C\[C@@H](O)OC(C)=O | 1.7 |
| CC/C=C/[C@@H](O)OC(C)=O | 0.0 |

### C6H11N5O (±0.2 kcal/mol)

| isomer | ΔH relative to the lowest isomer listed (kcal/mol) |
| --- | --- |
| CCO/N=C/c1nnc(CN)[nH]1 | 0.9 |
| CCO/N=C\c1nnc(CN)[nH]1 | 0.0 |

### C10H11FO2 (±0.6 kcal/mol)

| isomer | ΔH relative to the lowest isomer listed (kcal/mol) |
| --- | --- |
| COc1ccc([C@@H](F)CC=O)cc1 | 34.1 |
| CC(=O)[C@@H](F)COc1ccccc1 | 28.7 |
| COC(=O)[C@@H](F)Cc1ccccc1 | 14.7 |
| CC(=O)O[C@@H](F)Cc1ccccc1 | 3.4 |
| O=C(O)CC[C@@H](F)c1ccccc1 | 0.0 |

### C9H9N3O (±0.6 kcal/mol)

| isomer | ΔH relative to the lowest isomer listed (kcal/mol) |
| --- | --- |
| NCc1ccc2nc(C=O)[nH]c2c1 | 24.7 |
| NC(=O)c1ccc2c(N)c[nH]c2c1 | 10.3 |
| CC(=O)c1ccc2nc(N)[nH]c2c1 | 9.2 |
| CC(=O)Nc1ccc2nc[nH]c2c1 | 8.1 |
| NC(=O)c1c[nH]c2cc(N)ccc12 | 5.9 |
| CC(=O)Nc1nc2ccccc2[nH]1 | 0.0 |